## Bond lengths and angles (computed, isolated molecules, atoms numbered as in the SMILES, hydrogens last)

### CN(C)CNc1nscc1CN

bond: length (Å)
- C1-N2: 1.450
- N2-C3: 1.454
- N2-C4: 1.445
- C4-N5: 1.460
- N5-C6: 1.371
- C6:N7: 1.319
- N7:S8: 1.653
- S8:C9: 1.702
- C9:C10: 1.363
- C10-C11: 1.496
- C11-N12: 1.469
- C10:C6: 1.440

angle: value (degrees)
- C1-N2-C3: 110.8
- C1-N2-C4: 111.9
- C3-N2-C4: 112.0
- N2-C4-N5: 115.4
- C4-N5-C6: 121.3
- N5-C6-N7: 122.4
- N5-C6-C10: 121.4
- N7-C6-C10: 116.2
- C6-N7-S8: 109.3
- N7-S8-C9: 95.2
- S8-C9-C10: 109.9
- C9-C10-C11: 126.6
- C9-C10-C6: 109.4
- C11-C10-C6: 124.0

### C=C/C=C\N[C@H](S)C=C

bond: length (Å)
- C1=C2: 1.340
- C2-C3: 1.449
- C3=C4: 1.346
- C4-N5: 1.390
- N5-C6: 1.442
- C6-S7: 1.843
- C6-C8: 1.500
- C8=C9: 1.330

angle: value (degrees)
- C1-C2-C3: 123.9
- C2-C3-C4: 125.5
- C3-C4-N5: 126.9
- C4-N5-C6: 117.2
- N5-C6-S7: 113.6
- N5-C6-C8: 109.6
- S7-C6-C8: 110.7
- C6-C8-C9: 126.6

### O=S(=O)(CCl)NCBr

bond: length (Å)
- O1=S2: 1.425
- S2=O3: 1.419
- S2-C4: 1.785
- C4-Cl5: 1.761
- S2-N6: 1.635
- N6-C7: 1.416
- C7-Br8: 1.980

angle: value (degrees)
- O1-S2-O3: 123.0
- O1-S2-C4: 105.3
- O1-S2-N6: 106.8
- O3-S2-C4: 108.1
- O3-S2-N6: 106.4
- C4-S2-N6: 106.4
- S2-C4-Cl5: 111.6
- S2-N6-C7: 121.8
- N6-C7-Br8: 114.8

### CN(/C=C/CCO)CO

bond: length (Å)
- C1-N2: 1.447
- N2-C3: 1.388
- C3=C4: 1.343
- C4-C5: 1.498
- C5-C6: 1.525
- C6-O7: 1.416
- N2-C8: 1.433
- C8-O9: 1.418

angle: value (degrees)
- C1-N2-C3: 117.1
- C1-N2-C8: 115.7
- C3-N2-C8: 115.8
- N2-C3-C4: 127.3
- C3-C4-C5: 122.3
- C4-C5-C6: 111.5
- C5-C6-O7: 111.8
- N2-C8-O9: 114.5

### CCC[C@H](Cl)Br

bond: length (Å)
- C1-C2: 1.522
- C2-C3: 1.523
- C3-C4: 1.511
- C4-Cl5: 1.773
- C4-Br6: 1.944

angle: value (degrees)
- C1-C2-C3: 111.2
- C2-C3-C4: 113.0
- C3-C4-Cl5: 111.9
- C3-C4-Br6: 110.4
- Cl5-C4-Br6: 109.8

### C[C@H](c1nnn(C(F)(F)F)n1)[C@H]1CC[C@@H](O)C1

bond: length (Å)
- C1-C2: 1.525
- C2-C3: 1.490
- C3:N4: 1.364
- N4:N5: 1.298
- N5:N6: 1.329
- N6-C7: 1.437
- C7-F8: 1.325
- C7-F9: 1.317
- C7-F10: 1.314
- N6:N11: 1.326
- C2-C12: 1.543
- C12-C13: 1.546
- C13-C14: 1.530
- C14-C15: 1.523
- C15-O16: 1.429
- C15-C17: 1.522
- N11:C3: 1.323
- C17-C12: 1.550

angle: value (degrees)
- C1-C2-C3: 111.2
- C1-C2-C12: 111.5
- C3-C2-C12: 111.2
- C2-C3-N4: 124.6
- C2-C3-N11: 123.5
- N4-C3-N11: 111.8
- C3-N4-N5: 107.0
- N4-N5-N6: 105.3
- N5-N6-C7: 123.4
- N5-N6-N11: 114.6
- C7-N6-N11: 121.8
- N6-C7-F8: 110.4
- N6-C7-F9: 109.8
- N6-C7-F10: 109.2